# Geometry, calculated (gas phase, Å, at the energy minimum)

## S/C=C/CS, C3H6S2

Rotational constants (GHz): 13.305, 0.993, 0.965

11
C3H6S2
S 2.28 1.54 0.80
C 0.96 0.39 0.76
C -0.12 0.43 -0.01
C -1.18 -0.62 0.03
S -1.36 -1.49 -1.56
H 1.80 2.36 -0.14
H 1.10 -0.42 1.46
H -0.26 1.24 -0.73
H -0.99 -1.33 0.82
H -2.16 -0.18 0.20
H -0.09 -1.90 -1.64

## SC/C=C/c1ccc(Cl)cc1, C9H9ClS

Rotational constants (GHz): 3.405, 0.251, 0.239

20
C9H9ClS
S -1.86 1.31 -3.83
C -1.08 2.10 -2.38
C -0.97 1.16 -1.23
C 0.20 0.78 -0.71
C 0.39 -0.14 0.41
C 1.65 -0.22 1.02
C 1.88 -1.07 2.10
C 0.84 -1.86 2.57
Cl 1.11 -2.92 3.91
C -0.41 -1.81 1.97
C -0.63 -0.96 0.90
H -0.97 0.32 -3.95
H -0.11 2.50 -2.66
H -1.75 2.93 -2.15
H -1.90 0.78 -0.83
H 1.11 1.21 -1.13
H 2.46 0.40 0.65
H 2.85 -1.12 2.56
H -1.21 -2.44 2.35
H -1.61 -0.94 0.44